Bonds broken and formed, computed (isolated molecules, 298.15 K, bond dissociation enthalpies in kcal/mol, ±0.5 kcal/mol)

CC(CF)CBr + N -> NF + CC(C)CBr; broken F-C in CC(CF)CBr 113.3, N-H in N 107.2; formed F-N in NF 69.7, C-H in CC(C)CBr 101.8; ΔH 220.5 - 171.5 = 49.0 kcal/mol

NCc1ccc(CO)s1 + C -> CCc1ccc(CN)s1 + O; broken C-O in NCc1ccc(CO)s1 78.4, C-H in C 104.7; formed C-C in CCc1ccc(CN)s1 74.5, O-H in O 118.6; ΔH 183.1 - 193.1 = -10.0 kcal/mol

CN(C)CSCS + N -> CN(C)N + CSCS; broken N-C in CN(C)CSCS 74.2, N-H in N 107.2; formed N-N in CN(C)N 62.4, C-H in CSCS 94.6; ΔH 181.4 - 157.0 = 24.4 kcal/mol

NCCC=CCl + Cl -> NCl + CCC=CCl; broken N-C in NCCC=CCl 86.6, Cl-H in Cl 103.0; formed N-Cl in NCl 61.3, C-H in CCC=CCl 101.8; ΔH 189.6 - 163.1 = 26.5 kcal/mol

O=[N+]([O-])OCCCCl + Br -> O=[N+]([O-])OCCBr + CCl; broken C-C in O=[N+]([O-])OCCCCl 89.4, Br-H in Br 87.2; formed C-Br in O=[N+]([O-])OCCBr 70.0, C-H in CCl 99.1; ΔH 176.6 - 169.1 = 7.5 kcal/mol